Electron affinities of radicals, computed (gas phase, 298.15 K, ±0.5 kcal/mol)

| radical | anion | electron affinity (kcal/mol) |
| --- | --- | --- |
| CC(Cl)C[CH]C(=O)O | CC(Cl)C[CH-]C(=O)O | 48.6 |
| CC(C[O])CC[N+](=O)[O-] | CC(C[O-])CC[N+](=O)[O-] | 57.3 |
| CC(Cl)CCC([O])=O | CC(Cl)CCC(=O)[O-] | 83.6 |